# Computed bond lengths and angles of N[C@@H]1[C@@H](C(F)F)SC[C@H]1NC(=O)Nc1conn1 (gas phase, atoms numbered as in the SMILES, hydrogens last)

{"bond": "N1-C2", "length_angstrom": 1.452}
{"bond": "C2-C3", "length_angstrom": 1.538}
{"bond": "C3-C4", "length_angstrom": 1.513}
{"bond": "C4-F5", "length_angstrom": 1.354}
{"bond": "C4-F6", "length_angstrom": 1.368}
{"bond": "C3-S7", "length_angstrom": 1.825}
{"bond": "S7-C8", "length_angstrom": 1.818}
{"bond": "C8-C9", "length_angstrom": 1.517}
{"bond": "C9-N10", "length_angstrom": 1.448}
{"bond": "N10-C11", "length_angstrom": 1.372}
{"bond": "C11=O12", "length_angstrom": 1.217}
{"bond": "C11-N13", "length_angstrom": 1.376}
{"bond": "N13-C14", "length_angstrom": 1.382}
{"bond": "C14:C15", "length_angstrom": 1.355}
{"bond": "C15:O16", "length_angstrom": 1.344}
{"bond": "O16:N17", "length_angstrom": 1.396}
{"bond": "N17:N18", "length_angstrom": 1.264}
{"bond": "C9-C2", "length_angstrom": 1.523}
{"bond": "N18:C14", "length_angstrom": 1.370}

{"angle": "N1-C2-C3", "value_degrees": 117.3}
{"angle": "N1-C2-C9", "value_degrees": 110.6}
{"angle": "C3-C2-C9", "value_degrees": 106.2}
{"angle": "C2-C3-C4", "value_degrees": 112.6}
{"angle": "C2-C3-S7", "value_degrees": 107.2}
{"angle": "C4-C3-S7", "value_degrees": 110.9}
{"angle": "C3-C4-F5", "value_degrees": 111.3}
{"angle": "C3-C4-F6", "value_degrees": 109.0}
{"angle": "F5-C4-F6", "value_degrees": 106.6}
{"angle": "C3-S7-C8", "value_degrees": 93.7}
{"angle": "S7-C8-C9", "value_degrees": 103.9}
{"angle": "C8-C9-N10", "value_degrees": 114.1}
{"angle": "C8-C9-C2", "value_degrees": 105.5}
{"angle": "N10-C9-C2", "value_degrees": 108.3}